**Computed vibrations (isolated molecules, harmonic)**

**C=C[C@H](CC(=O)O)O/C=C\C(C)(C)C, C11H18O3**

Harmonic vibrations (cm^-1): 7, 25, 31, 59, 72, 79, 106, 157, 224, 226, 260, 263, 281, 293, 299, 357, 366, 372, 395, 413, 447, 526, 563, 570, 643, 674, 690, 720, 735, 774, 892, 908, 924, 944, 944, 948, 953, 956, 964, 1017, 1054, 1057, 1082, 1098, 1141, 1145, 1198, 1238, 1248, 1257, 1280, 1287, 1308, 1316, 1344, 1368, 1394, 1397, 1418, 1427, 1444, 1467, 1468, 1483, 1494, 1495, 1506, 1510, 1527, 1695, 1709, 1820, 3023, 3026, 3030, 3044, 3070, 3097, 3100, 3102, 3106, 3123, 3126, 3131, 3144, 3157, 3158, 3181, 3239, 3764
Zero-point energy: 7.462 eV
Entropy at 298.15 K (vibrations below 60 cm^-1 counted as 60): 539.2 J/(mol K)
Rotational constants (GHz): 0.845, 0.421, 0.325

**C=C[C@H](CC(=O)O)O/C=C\C=O, C8H10O4**

Harmonic vibrations (cm^-1): 19, 36, 52, 71, 83, 118, 141, 164, 249, 284, 350, 374, 389, 433, 455, 534, 567, 642, 677, 681, 742, 790, 885, 906, 944, 959, 963, 1018, 1021, 1035, 1095, 1126, 1143, 1177, 1200, 1242, 1278, 1288, 1317, 1344, 1372, 1392, 1435, 1462, 1463, 1470, 1680, 1695, 1735, 1821, 2972, 3059, 3070, 3129, 3146, 3161, 3164, 3220, 3242, 3764
Zero-point energy: 4.664 eV
Entropy at 298.15 K (vibrations below 60 cm^-1 counted as 60): 480.3 J/(mol K)
Rotational constants (GHz): 1.018, 0.556, 0.403

**C=C[C@H](CC(=O)O)O/C=C/CC(=O)O, C9H12O5**

Harmonic vibrations (cm^-1): 35, 65, 83, 83, 104, 114, 132, 159, 165, 209, 216, 304, 330, 375, 420, 436, 457, 511, 538, 576, 621, 651, 671, 680, 696, 773, 824, 893, 897, 916, 934, 950, 951, 1005, 1014, 1022, 1060, 1119, 1151, 1172, 1192, 1202, 1234, 1262, 1291, 1304, 1323, 1326, 1355, 1384, 1396, 1421, 1434, 1458, 1462, 1483, 1699, 1735, 1789, 1801, 3012, 3051, 3076, 3094, 3136, 3145, 3158, 3172, 3194, 3247, 3599, 3769
Zero-point energy: 5.611 eV
Entropy at 298.15 K (vibrations below 60 cm^-1 counted as 60): 503.8 J/(mol K)
Rotational constants (GHz): 1.526, 0.365, 0.319

**C=C[C@H](CC(=O)O)O/C=C\CC(=O)O, C9H12O5**

Harmonic vibrations (cm^-1): 26, 55, 77, 84, 90, 96, 134, 149, 165, 199, 227, 284, 379, 398, 424, 447, 480, 512, 548, 594, 635, 647, 664, 693, 717, 756, 764, 888, 910, 914, 941, 951, 964, 997, 1007, 1023, 1036, 1085, 1146, 1148, 1176, 1191, 1233, 1254, 1289, 1292, 1307, 1323, 1374, 1379, 1409, 1419, 1446, 1461, 1464, 1485, 1698, 1728, 1793, 1810, 3020, 3060, 3079, 3105, 3146, 3157, 3161, 3170, 3204, 3247, 3666, 3767
Zero-point energy: 5.614 eV
Entropy at 298.15 K (vibrations below 60 cm^-1 counted as 60): 506.8 J/(mol K)
Rotational constants (GHz): 1.172, 0.403, 0.358

**C=C[C@H](CC(=O)O)O/C=C/CC(C)=O, C10H14O4**

Harmonic vibrations (cm^-1): 19, 25, 34, 40, 71, 79, 88, 110, 147, 170, 230, 271, 296, 309, 332, 376, 400, 451, 514, 531, 544, 584, 635, 666, 680, 713, 792, 832, 854, 896, 905, 943, 955, 963, 991, 1018, 1038, 1058, 1112, 1117, 1142, 1169, 1196, 1232, 1243, 1274, 1285, 1300, 1314, 1332, 1342, 1374, 1379, 1395, 1432, 1462, 1466, 1470, 1478, 1486, 1695, 1706, 1772, 1820, 3041, 3044, 3058, 3068, 3108, 3114, 3127, 3142, 3161, 3165, 3186, 3204, 3239, 3769
Zero-point energy: 6.198 eV
Entropy at 298.15 K (vibrations below 60 cm^-1 counted as 60): 537.2 J/(mol K)
Rotational constants (GHz): 0.922, 0.351, 0.289

**C=C[C@H](CC(=O)O)O/C=C/P(C)C, C9H15O3P**

Harmonic vibrations (cm^-1): 28, 33, 39, 73, 82, 91, 105, 178, 197, 200, 217, 238, 251, 285, 302, 320, 358, 378, 446, 533, 576, 612, 657, 674, 688, 694, 722, 797, 833, 848, 861, 889, 902, 941, 951, 968, 970, 978, 1011, 1016, 1104, 1131, 1168, 1196, 1239, 1262, 1290, 1314, 1319, 1328, 1352, 1367, 1393, 1429, 1451, 1462, 1466, 1467, 1476, 1481, 1654, 1699, 1820, 3023, 3025, 3044, 3066, 3109, 3110, 3128, 3129, 3132, 3145, 3151, 3163, 3193, 3252, 3767
Zero-point energy: 6.214 eV
Entropy at 298.15 K (vibrations below 60 cm^-1 counted as 60): 532.8 J/(mol K)
Rotational constants (GHz): 1.105, 0.331, 0.278